Computed torsional energies of C=C[C@@H]1C[C@@H]1c1ccc(C)cc1 (isolated molecules, the rest relaxed at each angle, atoms numbered as in the SMILES, hydrogens last, from a machine-learned potential, ±0.004 eV):

| C1-C2-C3-C4 angle (degrees) | energy (eV) |
| --- | --- |
| 0 | 0.066 |
| 30 | 0.089 |
| 60 | 0.130 |
| 90 | 0.135 |
| 120 | 0.115 |
| 150 | 0.141 |
| 180 | 0.063 |
| 210 | 0.000 |
| 240 | 0.036 |
| 270 | 0.122 |
| 300 | 0.099 |
| 330 | 0.066 |